Enthalpies of homolysis, calculated (gas phase, 298.15 K, from a machine-learned potential, ±2 kJ/mol)

C=CCCCNC(C)=O:

bond	radicals formed	enthalpy of homolysis (kJ/mol)
C-C	allyl radical ([CH2]C=C) + [CH2]CNC(C)=O	318
C-C	[CH2]CC=C + [CH2]NC(C)=O	352
C-H	C=C[CH]CCNC(C)=O + hydrogen atom ([H])	355
C-C	C=CCCCN[C]=O + methyl radical ([CH3])	369
C-H	C=CCC[CH]NC(C)=O + hydrogen atom ([H])	394
C-N	[CH2]CCC=C + CC([NH])=O	403
C-N	C=CCCC[NH] + acetyl radical (C[C]=O)	403
C-H	[CH2]C(=O)NCCCC=C + hydrogen atom ([H])	412
C-H	C=CC[CH]CNC(C)=O + hydrogen atom ([H])	417
C-C	vinyl radical ([CH]=C) + [CH2]CCNC(C)=O	422
C-H	C=[C]CCCNC(C)=O + hydrogen atom ([H])	450
N-H	C=CCCC[N]C(C)=O + hydrogen atom ([H])	452
C-H	[CH]=CCCCNC(C)=O + hydrogen atom ([H])	464

Cc1cc(C=O)nc(C=O)c1:

bond	radicals formed	enthalpy of homolysis (kJ/mol)
C-H	[CH2]c1cc(C=O)nc(C=O)c1 + hydrogen atom ([H])	382
C-H	Cc1cc([C]=O)nc(C=O)c1 + hydrogen atom ([H])	391
C-C	Cc1c[c]nc(C=O)c1 + formyl radical ([CH]=O)	394
C-C	methyl radical ([CH3]) + O=Cc1c[c]cc(C=O)n1	438
C-H	Cc1[c]c(C=O)nc(C=O)c1 + hydrogen atom ([H])	483

N#CN1CCOC(C=O)C1:

bond	radicals formed	enthalpy of homolysis (kJ/mol)
C-C	N#CN1C[CH]OCC1 + formyl radical ([CH]=O)	334
C-H	N#CN1CCO[C](C=O)C1 + hydrogen atom ([H])	354
C-H	N#CN1CCOC([C]=O)C1 + hydrogen atom ([H])	379
C-H	N#CN1[CH]COC(C=O)C1 + hydrogen atom ([H])	401
C-H	N#CN1[CH]C(C=O)OCC1 + hydrogen atom ([H])	401
C-H	N#CN1C[CH]OC(C=O)C1 + hydrogen atom ([H])	411
C-N	[C]#N + O=CC1C[N]CCO1	456

O=C(O)CCCO:

bond	radicals formed	enthalpy of homolysis (kJ/mol)
C-C	[CH2]C(=O)O + [CH2]CO	366
C-C	[CH2]CC(=O)O + [CH2]O	367
C-H	O=C(O)CC[CH]O + hydrogen atom ([H])	389
C-H	O=C(O)[CH]CCO + hydrogen atom ([H])	394
C-C	O=[C]O + [CH2]CCO	395
C-O	[CH2]CCC(=O)O + hydroxyl radical ([OH])	399
C-H	O=C(O)C[CH]CO + hydrogen atom ([H])	415
O-H	[O]CCCC(=O)O + hydrogen atom ([H])	440
C-O	O=[C]CCCO + hydroxyl radical ([OH])	460
O-H	[O]C(=O)CCCO + hydrogen atom ([H])	461